**Computed conformers of O=C(NCS)c1cccc(F)c1 (gas phase, atoms numbered as in the SMILES, hydrogens last, machine-learned potential, ±0.004 eV)**

conformer	shape	ΔE (eV)
1	O1-C2-N3-C4 7°; C2-N3-C4-S5 74°; N3-C4-S5-H16 -69°; O1-C2-C6-C7 159°	0.000
2	O1-C2-N3-C4 -8°; C2-N3-C4-S5 -76°; N3-C4-S5-H16 71°; O1-C2-C6-C7 -21°	0.031
3	O1-C2-N3-C4 3°; C2-N3-C4-S5 -168°; N3-C4-S5-H16 70°; O1-C2-C6-C7 158°	0.082
4	O1-C2-N3-C4 -4°; C2-N3-C4-S5 -143°; N3-C4-S5-H16 -83°; O1-C2-C6-C7 156°	0.113
5	O1-C2-N3-C4 -148°; C2-N3-C4-S5 79°; N3-C4-S5-H16 -70°; O1-C2-C6-C7 -134°	0.229